# Bond dissociation enthalpy by substituent, calculated (gas phase, 298.15 K, machine-learned potential, ±2 kJ/mol)

substituent: molecule | product | bond dissociation enthalpy (kJ/mol)
isopropyl: CC(=O)NCC(CC=O)C(C)C | CC(=O)N[CH]C(CC=O)C(C)C + [H] | 384
H: CC(=O)NCCCC=O | CC(=O)N[CH]CCC=O + [H] | 385
methyl: CC(=O)NCC(C)CC=O | CC(=O)N[CH]C(C)CC=O + [H] | 386
hydroxy: CC(=O)NCC(O)CC=O | CC(=O)N[CH]C(O)CC=O + [H] | 396
cyano: CC(=O)NCC(C#N)CC=O | CC(=O)N[CH]C(C#N)CC=O + [H] | 406